# Computed enthalpies of isomers (isolated molecules, 298.15 K, ±0.012 eV)

## C9H13NO2S

{"isomer": "C[S@](=O)C[C@@H](N)Oc1ccccc1", "relative_enthalpy_ev": 0.000}
{"isomer": "C[S@](=O)C[C@H](N)Oc1ccccc1", "relative_enthalpy_ev": 0.003}

## C16H16S2

{"isomer": "C=C[C@H](S/C=C/c1ccc(C)cc1)c1cccs1", "relative_enthalpy_ev": 0.000}
{"isomer": "C=C[C@H](S/C=C\\c1ccc(C)cc1)c1cccs1", "relative_enthalpy_ev": 0.025}

## C13H20ClNSi

{"isomer": "CN(/C=C/[Si](C)(C)C)Cc1ccc(Cl)cc1", "relative_enthalpy_ev": 0.000}
{"isomer": "CN(/C=C\\[Si](C)(C)C)Cc1ccc(Cl)cc1", "relative_enthalpy_ev": 0.223}

## C10H16N4O4S

{"isomer": "NN[C@H]1C[C@H](COc2csc(C(=O)O)n2)CN[C@H]1O", "relative_enthalpy_ev": 0.000}
{"isomer": "NN[C@H]1C[C@H](COc2csc(C(=O)O)n2)CN[C@@H]1O", "relative_enthalpy_ev": 0.021}
{"isomer": "NN[C@H]1C[C@@H](COc2csc(C(=O)O)n2)CN[C@@H]1O", "relative_enthalpy_ev": 0.078}
{"isomer": "NN[C@H]1C[C@@H](COc2csc(C(=O)O)n2)CN[C@H]1O", "relative_enthalpy_ev": 0.120}

## C11H11F3N6OS

{"isomer": "N#C[C@]1(C(F)(F)F)SC[C@H]2C[C@H](C(=O)Nc3nn[nH]n3)C[C@H]21", "relative_enthalpy_ev": 0.000}
{"isomer": "N#C[C@]1(C(F)(F)F)SC[C@H]2C[C@@H](C(=O)Nc3nn[nH]n3)C[C@H]21", "relative_enthalpy_ev": 0.010}
{"isomer": "N#C[C@]1(C(F)(F)F)SC[C@H]2C[C@@H](C(=O)Nc3nn[nH]n3)C[C@@H]21", "relative_enthalpy_ev": 0.065}
{"isomer": "N#C[C@]1(C(F)(F)F)SC[C@H]2C[C@H](C(=O)Nc3nn[nH]n3)C[C@@H]21", "relative_enthalpy_ev": 0.085}

## C14H27BN2O5S

{"isomer": "NC[C@H](O[C@H]1CC[C@@H]2CC[C@](S)(C(=O)O)NCC[C@@H]2C1)B(O)O", "relative_enthalpy_ev": 0.000}
{"isomer": "NC[C@H](O[C@@H]1CC[C@@H]2CC[C@](S)(C(=O)O)NCC[C@@H]2C1)B(O)O", "relative_enthalpy_ev": 0.163}
{"isomer": "NC[C@H](O[C@@H]1CC[C@H]2CC[C@@](S)(C(=O)O)NCC[C@H]2C1)B(O)O", "relative_enthalpy_ev": 0.284}

## C10H17NOSi

{"isomer": "C[Si](C)(C)[C@@H]1C=C[C@H](C(N)=O)C=C1", "relative_enthalpy_ev": 0.000}
{"isomer": "C[Si](C)(C)[C@@H]1C=C[C@@H](C(N)=O)C=C1", "relative_enthalpy_ev": 0.005}

## C9H14

{"isomer": "propynylcyclohexane (CC#CC1CCCCC1)", "relative_enthalpy_ev": 0.000}
{"isomer": "C#C[C@@H]1CC[C@@H](C)CC1", "relative_enthalpy_ev": 0.057}
{"isomer": "propargylcyclohexane (C#CCC1CCCCC1)", "relative_enthalpy_ev": 0.124}
{"isomer": "CC#C[C@H]1CC[C@H](C)C1", "relative_enthalpy_ev": 0.183}
{"isomer": "C#CC[C@H]1CC[C@H](C)C1", "relative_enthalpy_ev": 0.308}
{"isomer": "C=CC[C@H]1C[C@@H]1/C=C\\C", "relative_enthalpy_ev": 0.683}
{"isomer": "C=CC/C=C/[C@H]1C[C@@H]1C", "relative_enthalpy_ev": 0.736}
{"isomer": "C(=C/C1CC1)/C1CCC1", "relative_enthalpy_ev": 0.961}